**Vibrations of Cc1ccc(S)cc1, C7H8S, calculated (isolated molecules, harmonic)**

Frequencies (harmonic, cm-1): 11, 74, 117, 235, 297, 362, 380, 408, 488, 638, 647, 710, 811, 817, 842, 933, 953, 978, 1010, 1037, 1065, 1127, 1135, 1207, 1245, 1303, 1341, 1419, 1435, 1497, 1501, 1537, 1615, 1653, 2720, 3039, 3105, 3128, 3171, 3172, 3187, 3190
Zero-point energy: 332 kJ/mol
Entropy at 298.15 K (vibrations below 60 cm^-1 counted as 60): 377.7 J/(mol K)
Rotational constants (GHz): 5.484, 0.979, 0.835